# Calculated bond strengths (gas phase, 298.15 K, ±2 kJ/mol)

## CC(C)N1CCN(C(C)(C)C)CC1

bond	radicals formed	bond dissociation enthalpy (kJ/mol)
C-H	[CH2]C(C)N1CCN(C(C)(C)C)CC1 + hydrogen atom, [H]	424
C-H	[CH2]C(C)(C)N1CCN(C(C)C)CC1 + hydrogen atom, [H]	424
C-H	CC(C)N1[CH]CN(C(C)(C)C)CC1 + hydrogen atom, [H]	386
C-H	CC(C)N1C[CH]N(C(C)(C)C)CC1 + hydrogen atom, [H]	385
C-H	C[C](C)N1CCN(C(C)(C)C)CC1 + hydrogen atom, [H]	384
C-C	C[C](C)N1CCN(C(C)C)CC1 + methyl radical, [CH3]	339
C-C	methyl radical, [CH3] + C[CH]N1CCN(C(C)(C)C)CC1	339
C-N	isopropyl radical, C[CH]C + CC(C)(C)N1CC[N]CC1	329
C-N	CC(C)N1CC[N]CC1 + tert-butyl radical, C[C](C)C	319

## COCCSSCCCO

bond	radicals formed	bond dissociation enthalpy (kJ/mol)
O-H	COCCSSCCC[O] + hydrogen atom, [H]	451
C-H	COCCSSC[CH]CO + hydrogen atom, [H]	409
C-H	[CH2]OCCSSCCCO + hydrogen atom, [H]	409
C-O	[CH2]CCSSCCOC + hydroxyl radical, [OH]	407
C-H	COCCSSCC[CH]O + hydrogen atom, [H]	400
C-H	COC[CH]SSCCCO + hydrogen atom, [H]	398
C-H	COCCSS[CH]CCO + hydrogen atom, [H]	397
C-H	CO[CH]CSSCCCO + hydrogen atom, [H]	391
C-C	[CH2]CSSCCOC + [CH2]O	373
C-C	[CH2]SSCCOC + [CH2]CO	365
C-O	methoxy radical, C[O] + [CH2]CSSCCCO	363
C-O	methyl radical, [CH3] + [O]CCSSCCCO	355
C-C	[CH2]OC + [CH2]SSCCCO	348
S-S	COCC[S] + OCCC[S]	285
C-S	COCCS[S] + [CH2]CCO	260
C-S	[CH2]COC + OCCCS[S]	257

## CN(CCl)C(=O)CF

bond	radicals formed	bond dissociation enthalpy (kJ/mol)
C-F	[CH2]C(=O)N(C)CCl + fluorine atom, [F]	441
C-H	[CH2]N(CCl)C(=O)CF + hydrogen atom, [H]	406
C-H	CN([CH]Cl)C(=O)CF + hydrogen atom, [H]	402
C-H	CN(CCl)C(=O)[CH]F + hydrogen atom, [H]	397
C-N	methyl radical, [CH3] + O=C(CF)[N]CCl	391
C-N	C[N]CCl + O=[C]CF	385
C-N	C[N]C(=O)CF + [CH2]Cl	377
C-C	CN([C]=O)CCl + [CH2]F	354
C-Cl	[CH2]N(C)C(=O)CF + chlorine atom, [Cl]	329

## O=C(O)COc1cccc(S)c1

bond	radicals formed	bond dissociation enthalpy (kJ/mol)
C-H	O=C(O)COc1cc[c]c(S)c1 + hydrogen atom, [H]	479
C-H	O=C(O)COc1[c]ccc(S)c1 + hydrogen atom, [H]	472
C-H	O=C(O)COc1c[c]cc(S)c1 + hydrogen atom, [H]	471
C-H	O=C(O)COc1[c]c(S)ccc1 + hydrogen atom, [H]	470
O-H	[O]C(=O)COc1cccc(S)c1 + hydrogen atom, [H]	463
C-O	O=[C]COc1cccc(S)c1 + hydroxyl radical, [OH]	453
C-O	[O]CC(=O)O + Sc1c[c]ccc1	424
C-H	O=C(O)[CH]Oc1cccc(S)c1 + hydrogen atom, [H]	372
C-S	O=C(O)COc1c[c]ccc1 + sulfanyl radical, [SH]	366
C-C	O=[C]O + [CH2]Oc1cccc(S)c1	363
S-H	O=C(O)COc1cccc([S])c1 + hydrogen atom, [H]	334
C-O	[CH2]C(=O)O + [O]c1cccc(S)c1	248

## ON=Cc1nc[nH]n1

bond	radicals formed	bond dissociation enthalpy (kJ/mol)
C-H	ON=Cc1n[c][nH]n1 + hydrogen atom, [H]	497
C-C	[CH]=NO + [c]1nc[nH]n1	490
C-H	ON=[C]c1nc[nH]n1 + hydrogen atom, [H]	449
N-H	ON=CC1=N[N]C=N1 + hydrogen atom, [H]	428
O-H	[O]N=Cc1nc[nH]n1 + hydrogen atom, [H]	348
N-O	hydroxyl radical, [OH] + [N]=Cc1nc[nH]n1	265

## NC(=O)CNC(=O)C(CC(=O)O)C1CC1

bond	radicals formed	bond dissociation enthalpy (kJ/mol)
N-H	[NH]C(=O)CNC(=O)C(CC(=O)O)C1CC1 + hydrogen atom, [H]	483
O-H	NC(=O)CNC(=O)C(CC([O])=O)C1CC1 + hydrogen atom, [H]	467
C-O	NC(=O)CNC(=O)C(C[C]=O)C1CC1 + hydroxyl radical, [OH]	465
N-H	NC(=O)C[N]C(=O)C(CC(=O)O)C1CC1 + hydrogen atom, [H]	456
C-H	NC(=O)CNC(=O)C(CC(=O)O)C1[CH]C1 + hydrogen atom, [H]	455
C-H	NC(=O)CNC(=O)C(CC(=O)O)[C]1CC1 + hydrogen atom, [H]	451
C-N	amino radical, [NH2] + O=[C]CNC(=O)C(CC(=O)O)C1CC1	430
C-N	[NH]CC(N)=O + O=[C]C(CC(=O)O)C1CC1	417
C-N	[CH2]C(N)=O + [NH]C(=O)C(CC(=O)O)C1CC1	402
C-C	[CH2]C(C(=O)NCC(N)=O)C1CC1 + O=[C]O	400
C-H	NC(=O)CNC(=O)C([CH]C(=O)O)C1CC1 + hydrogen atom, [H]	399
C-H	NC(=O)CNC(=O)[C](CC(=O)O)C1CC1 + hydrogen atom, [H]	394
C-C	NC(=O)CNC(=O)[CH]CC(=O)O + [CH]1CC1	394
C-C	NC(=O)CN[C]=O + O=C(O)C[CH]C1CC1	375
C-H	NC(=O)[CH]NC(=O)C(CC(=O)O)C1CC1 + hydrogen atom, [H]	361
C-C	N[C]=O + [CH2]NC(=O)C(CC(=O)O)C1CC1	349
C-C	NC(=O)CNC(=O)[CH]C1CC1 + [CH2]C(=O)O	332

## O=C(CCc1ccccc1)NCC1CC1

bond	radicals formed	bond dissociation enthalpy (kJ/mol)
C-H	O=C(CCc1cc[c]cc1)NCC1CC1 + hydrogen atom, [H]	472
C-H	O=C(CCc1c[c]ccc1)NCC1CC1 + hydrogen atom, [H]	471
C-H	O=C(CCc1[c]cccc1)NCC1CC1 + hydrogen atom, [H]	470
C-H	O=C(CCc1ccccc1)NCC1[CH]C1 + hydrogen atom, [H]	457
N-H	O=C(CCc1ccccc1)[N]CC1CC1 + hydrogen atom, [H]	453
C-H	O=C(CCc1ccccc1)NC[C]1CC1 + hydrogen atom, [H]	447
C-C	[CH2]CC(=O)NCC1CC1 + phenyl radical, [c]1ccccc1	441
C-N	O=[C]CCc1ccccc1 + [NH]CC1CC1	412
C-H	O=C([CH]Cc1ccccc1)NCC1CC1 + hydrogen atom, [H]	404
C-N	[NH]C(=O)CCc1ccccc1 + [CH2]C1CC1	398
C-C	[CH2]NC(=O)CCc1ccccc1 + [CH]1CC1	391
C-H	O=C(CCc1ccccc1)N[CH]C1CC1 + hydrogen atom, [H]	386
C-C	O=[C]NCC1CC1 + [CH2]Cc1ccccc1	377
C-H	O=C(C[CH]c1ccccc1)NCC1CC1 + hydrogen atom, [H]	372
C-C	[CH2]C(=O)NCC1CC1 + benzyl radical, [CH2]c1ccccc1	320

## FC(F)(F)Oc1ccc2n[nH]nc2c1

bond	radicals formed	bond dissociation enthalpy (kJ/mol)
C-F	fluorine atom, [F] + F[C](F)Oc1ccc2n[nH]nc2c1	531
C-H	FC(F)(F)Oc1[c]c2n[nH]nc2cc1 + hydrogen atom, [H]	486
C-H	FC(F)(F)Oc1c[c]c2n[nH]nc2c1 + hydrogen atom, [H]	482
C-H	FC(F)(F)Oc1[c]cc2n[nH]nc2c1 + hydrogen atom, [H]	481
C-O	[O]C(F)(F)F + [c]1ccc2n[nH]nc2c1	460
N-H	FC(F)(F)Oc1ccc2c(c1)=N[N]N=2 + hydrogen atom, [H]	435
C-O	F[C](F)F + [O]c1ccc2n[nH]nc2c1	333